**Calculated deprotonation enthalpies (isolated molecules, 298.15 K, ±2 kJ/mol)**

CC(=O)OC=CC=CC(C)C

ion formed: atom | deprotonation enthalpy (kJ/mol)
[CH2-]C(=O)OC=CC=CC(C)C: C | 1507.0

O=C(CF)CBr

O=C([CH-]Br)CF: C | 1457.6
O=C([CH-]F)CBr: C | 1478.9